Enthalpies of homolysis (computed, gas phase, 298.15 K, ±0.02 eV):

**NS(=O)(=O)Cc1ccc(F)cc1**

{"bond": "C-S", "radicals_formed": "N[S](=O)=O + [CH2]c1ccc(F)cc1", "enthalpy_of_homolysis_ev": 2.756}
{"bond": "N-S", "radicals_formed": "[NH2] (amino radical) + O=[S](=O)Cc1ccc(F)cc1", "enthalpy_of_homolysis_ev": 3.387}
{"bond": "C-H", "radicals_formed": "NS(=O)(=O)[CH]c1ccc(F)cc1 + [H] (hydrogen atom)", "enthalpy_of_homolysis_ev": 4.015}
{"bond": "N-H", "radicals_formed": "[NH]S(=O)(=O)Cc1ccc(F)cc1 + [H] (hydrogen atom)", "enthalpy_of_homolysis_ev": 4.622}
{"bond": "C-C", "radicals_formed": "[CH2]S(N)(=O)=O + Fc1cc[c]cc1", "enthalpy_of_homolysis_ev": 4.630}
{"bond": "C-H", "radicals_formed": "NS(=O)(=O)Cc1[c]cc(F)cc1 + [H] (hydrogen atom)", "enthalpy_of_homolysis_ev": 4.918}
{"bond": "C-H", "radicals_formed": "NS(=O)(=O)Cc1c[c]c(F)cc1 + [H] (hydrogen atom)", "enthalpy_of_homolysis_ev": 5.008}
{"bond": "C-F", "radicals_formed": "NS(=O)(=O)Cc1cc[c]cc1 + [F] (fluorine atom)", "enthalpy_of_homolysis_ev": 5.490}

**NS(=O)(=O)Cc1ccc([N+](=O)[O-])cc1**

{"bond": "C-S", "radicals_formed": "N[S](=O)=O + [CH2]c1ccc([N+](=O)[O-])cc1", "enthalpy_of_homolysis_ev": 2.687}
{"bond": "C-N", "radicals_formed": "NS(=O)(=O)Cc1cc[c]cc1 + O=[N+][O-]", "enthalpy_of_homolysis_ev": 3.175}
{"bond": "N-S", "radicals_formed": "[NH2] (amino radical) + O=[N+]([O-])c1ccc(C[S](=O)=O)cc1", "enthalpy_of_homolysis_ev": 3.409}
{"bond": "C-H", "radicals_formed": "NS(=O)(=O)[CH]c1ccc([N+](=O)[O-])cc1 + [H] (hydrogen atom)", "enthalpy_of_homolysis_ev": 4.020}
{"bond": "C-C", "radicals_formed": "[CH2]S(N)(=O)=O + O=[N+]([O-])c1cc[c]cc1", "enthalpy_of_homolysis_ev": 4.601}
{"bond": "N-H", "radicals_formed": "[NH]S(=O)(=O)Cc1ccc([N+](=O)[O-])cc1 + [H] (hydrogen atom)", "enthalpy_of_homolysis_ev": 4.633}
{"bond": "C-H", "radicals_formed": "NS(=O)(=O)Cc1[c]cc([N+](=O)[O-])cc1 + [H] (hydrogen atom)", "enthalpy_of_homolysis_ev": 4.966}
{"bond": "C-H", "radicals_formed": "NS(=O)(=O)Cc1c[c]c([N+](=O)[O-])cc1 + [H] (hydrogen atom)", "enthalpy_of_homolysis_ev": 5.020}

**C#CCNS(=O)(=O)CC**

{"bond": "N-S", "radicals_formed": "C#CC[NH] + CC[S](=O)=O", "enthalpy_of_homolysis_ev": 3.253}
{"bond": "C-S", "radicals_formed": "C#CCN[S](=O)=O + [CH2]C (ethyl radical)", "enthalpy_of_homolysis_ev": 3.261}
{"bond": "C-N", "radicals_formed": "C#C[CH2] + CCS([NH])(=O)=O", "enthalpy_of_homolysis_ev": 3.262}
{"bond": "C-H", "radicals_formed": "C#C[CH]NS(=O)(=O)CC + [H] (hydrogen atom)", "enthalpy_of_homolysis_ev": 3.655}
{"bond": "C-C", "radicals_formed": "C#CCNS([CH2])(=O)=O + [CH3] (methyl radical)", "enthalpy_of_homolysis_ev": 4.037}
{"bond": "C-H", "radicals_formed": "C#CCNS(=O)(=O)[CH]C + [H] (hydrogen atom)", "enthalpy_of_homolysis_ev": 4.326}
{"bond": "C-H", "radicals_formed": "C#CCNS(=O)(=O)C[CH2] + [H] (hydrogen atom)", "enthalpy_of_homolysis_ev": 4.388}
{"bond": "N-H", "radicals_formed": "C#CC[N]S(=O)(=O)CC + [H] (hydrogen atom)", "enthalpy_of_homolysis_ev": 4.405}
{"bond": "C-C", "radicals_formed": "[C]#C + [CH2]NS(=O)(=O)CC", "enthalpy_of_homolysis_ev": 5.132}
{"bond": "C-H", "radicals_formed": "[C]#CCNS(=O)(=O)CC + [H] (hydrogen atom)", "enthalpy_of_homolysis_ev": 5.791}

**C#CCNS(=O)(=O)CC#N**

{"bond": "C-S", "radicals_formed": "C#CCN[S](=O)=O + [CH2]C#N", "enthalpy_of_homolysis_ev": 2.744}
{"bond": "N-S", "radicals_formed": "C#CC[NH] + N#CC[S](=O)=O", "enthalpy_of_homolysis_ev": 3.396}
{"bond": "C-N", "radicals_formed": "C#C[CH2] + N#CCS([NH])(=O)=O", "enthalpy_of_homolysis_ev": 3.408}
{"bond": "C-H", "radicals_formed": "C#C[CH]NS(=O)(=O)CC#N + [H] (hydrogen atom)", "enthalpy_of_homolysis_ev": 3.715}
{"bond": "C-H", "radicals_formed": "C#CCNS(=O)(=O)[CH]C#N + [H] (hydrogen atom)", "enthalpy_of_homolysis_ev": 4.181}
{"bond": "N-H", "radicals_formed": "C#CC[N]S(=O)(=O)CC#N + [H] (hydrogen atom)", "enthalpy_of_homolysis_ev": 4.547}
{"bond": "C-C", "radicals_formed": "C#CCNS([CH2])(=O)=O + [C]#N", "enthalpy_of_homolysis_ev": 5.124}
{"bond": "C-C", "radicals_formed": "[C]#C + [CH2]NS(=O)(=O)CC#N", "enthalpy_of_homolysis_ev": 5.158}
{"bond": "C-H", "radicals_formed": "[C]#CCNS(=O)(=O)CC#N + [H] (hydrogen atom)", "enthalpy_of_homolysis_ev": 5.809}

**C#CCNS(=O)(=O)CC(=O)OC**

{"bond": "C-S", "radicals_formed": "C#CCN[S](=O)=O + [CH2]C(=O)OC", "enthalpy_of_homolysis_ev": 3.015}
{"bond": "N-S", "radicals_formed": "C#CC[NH] + COC(=O)C[S](=O)=O", "enthalpy_of_homolysis_ev": 3.380}
{"bond": "C-N", "radicals_formed": "C#C[CH2] + COC(=O)CS([NH])(=O)=O", "enthalpy_of_homolysis_ev": 3.418}
{"bond": "C-H", "radicals_formed": "C#C[CH]NS(=O)(=O)CC(=O)OC + [H] (hydrogen atom)", "enthalpy_of_homolysis_ev": 3.684}
{"bond": "C-O", "radicals_formed": "C#CCNS(=O)(=O)CC([O])=O + [CH3] (methyl radical)", "enthalpy_of_homolysis_ev": 3.933}
{"bond": "C-C", "radicals_formed": "C#CCNS([CH2])(=O)=O + CO[C]=O", "enthalpy_of_homolysis_ev": 4.096}
{"bond": "C-H", "radicals_formed": "C#CCNS(=O)(=O)[CH]C(=O)OC + [H] (hydrogen atom)", "enthalpy_of_homolysis_ev": 4.272}
{"bond": "C-H", "radicals_formed": "C#CCNS(=O)(=O)CC(=O)O[CH2] + [H] (hydrogen atom)", "enthalpy_of_homolysis_ev": 4.350}
{"bond": "C-O", "radicals_formed": "C#CCNS(=O)(=O)C[C]=O + C[O] (methoxy radical)", "enthalpy_of_homolysis_ev": 4.405}
{"bond": "N-H", "radicals_formed": "C#CC[N]S(=O)(=O)CC(=O)OC + [H] (hydrogen atom)", "enthalpy_of_homolysis_ev": 4.590}
{"bond": "C-C", "radicals_formed": "[C]#C + [CH2]NS(=O)(=O)CC(=O)OC", "enthalpy_of_homolysis_ev": 5.141}
{"bond": "C-H", "radicals_formed": "[C]#CCNS(=O)(=O)CC(=O)OC + [H] (hydrogen atom)", "enthalpy_of_homolysis_ev": 5.790}

**C#CCNS(=O)(=O)CC(C)(C)C**

{"bond": "N-S", "radicals_formed": "C#CC[NH] + CC(C)(C)C[S](=O)=O", "enthalpy_of_homolysis_ev": 3.202}
{"bond": "C-S", "radicals_formed": "C#CCN[S](=O)=O + [CH2]C(C)(C)C", "enthalpy_of_homolysis_ev": 3.221}
{"bond": "C-N", "radicals_formed": "C#C[CH2] + CC(C)(C)CS([NH])(=O)=O", "enthalpy_of_homolysis_ev": 3.269}
{"bond": "C-H", "radicals_formed": "C#C[CH]NS(=O)(=O)CC(C)(C)C + [H] (hydrogen atom)", "enthalpy_of_homolysis_ev": 3.646}
{"bond": "C-C", "radicals_formed": "C#CCNS(=O)(=O)C[C](C)C + [CH3] (methyl radical)", "enthalpy_of_homolysis_ev": 3.659}
{"bond": "C-C", "radicals_formed": "C#CCNS([CH2])(=O)=O + C[C](C)C (tert-butyl radical)", "enthalpy_of_homolysis_ev": 3.828}
{"bond": "C-H", "radicals_formed": "C#CCNS(=O)(=O)[CH]C(C)(C)C + [H] (hydrogen atom)", "enthalpy_of_homolysis_ev": 4.277}
{"bond": "N-H", "radicals_formed": "C#CC[N]S(=O)(=O)CC(C)(C)C + [H] (hydrogen atom)", "enthalpy_of_homolysis_ev": 4.413}
{"bond": "C-H", "radicals_formed": "C#CCNS(=O)(=O)CC([CH2])(C)C + [H] (hydrogen atom)", "enthalpy_of_homolysis_ev": 4.457}
{"bond": "C-C", "radicals_formed": "[C]#C + [CH2]NS(=O)(=O)CC(C)(C)C", "enthalpy_of_homolysis_ev": 5.130}
{"bond": "C-H", "radicals_formed": "[C]#CCNS(=O)(=O)CC(C)(C)C + [H] (hydrogen atom)", "enthalpy_of_homolysis_ev": 5.787}

**C#CCNS(=O)(=O)CC(C)=O**

{"bond": "C-S", "radicals_formed": "C#CCN[S](=O)=O + [CH2]C(C)=O", "enthalpy_of_homolysis_ev": 2.960}
{"bond": "N-S", "radicals_formed": "C#CC[NH] + CC(=O)C[S](=O)=O", "enthalpy_of_homolysis_ev": 3.345}
{"bond": "C-N", "radicals_formed": "C#C[CH2] + CC(=O)CS([NH])(=O)=O", "enthalpy_of_homolysis_ev": 3.392}
{"bond": "C-H", "radicals_formed": "C#C[CH]NS(=O)(=O)CC(C)=O + [H] (hydrogen atom)", "enthalpy_of_homolysis_ev": 3.677}
{"bond": "C-C", "radicals_formed": "C#CCNS([CH2])(=O)=O + C[C]=O (acetyl radical)", "enthalpy_of_homolysis_ev": 3.687}
{"bond": "C-C", "radicals_formed": "C#CCNS(=O)(=O)C[C]=O + [CH3] (methyl radical)", "enthalpy_of_homolysis_ev": 3.751}
{"bond": "C-H", "radicals_formed": "C#CCNS(=O)(=O)CC([CH2])=O + [H] (hydrogen atom)", "enthalpy_of_homolysis_ev": 4.181}
{"bond": "C-H", "radicals_formed": "C#CCNS(=O)(=O)[CH]C(C)=O + [H] (hydrogen atom)", "enthalpy_of_homolysis_ev": 4.284}
{"bond": "N-H", "radicals_formed": "C#CC[N]S(=O)(=O)CC(C)=O + [H] (hydrogen atom)", "enthalpy_of_homolysis_ev": 4.541}
{"bond": "C-C", "radicals_formed": "[C]#C + [CH2]NS(=O)(=O)CC(C)=O", "enthalpy_of_homolysis_ev": 5.130}
{"bond": "C-H", "radicals_formed": "[C]#CCNS(=O)(=O)CC(C)=O + [H] (hydrogen atom)", "enthalpy_of_homolysis_ev": 5.790}

**C#CCNS(=O)(=O)CC=C**

{"bond": "C-S", "radicals_formed": "C#CCN[S](=O)=O + [CH2]C=C (allyl radical)", "enthalpy_of_homolysis_ev": 2.644}
{"bond": "N-S", "radicals_formed": "C#CC[NH] + C=CC[S](=O)=O", "enthalpy_of_homolysis_ev": 3.272}
{"bond": "C-N", "radicals_formed": "C#C[CH2] + C=CCS([NH])(=O)=O", "enthalpy_of_homolysis_ev": 3.311}
{"bond": "C-H", "radicals_formed": "C#C[CH]NS(=O)(=O)CC=C + [H] (hydrogen atom)", "enthalpy_of_homolysis_ev": 3.641}
{"bond": "C-H", "radicals_formed": "C#CCNS(=O)(=O)[CH]C=C + [H] (hydrogen atom)", "enthalpy_of_homolysis_ev": 3.819}
{"bond": "N-H", "radicals_formed": "C#CC[N]S(=O)(=O)CC=C + [H] (hydrogen atom)", "enthalpy_of_homolysis_ev": 4.455}
{"bond": "C-C", "radicals_formed": "C#CCNS([CH2])(=O)=O + [CH]=C (vinyl radical)", "enthalpy_of_homolysis_ev": 4.495}
{"bond": "C-H", "radicals_formed": "C#CCNS(=O)(=O)C[C]=C + [H] (hydrogen atom)", "enthalpy_of_homolysis_ev": 4.778}
{"bond": "C-H", "radicals_formed": "[CH]=CCS(=O)(=O)NCC#C + [H] (hydrogen atom)", "enthalpy_of_homolysis_ev": 4.843}
{"bond": "C-C", "radicals_formed": "[C]#C + [CH2]NS(=O)(=O)CC=C", "enthalpy_of_homolysis_ev": 5.124}
{"bond": "C-H", "radicals_formed": "[C]#CCNS(=O)(=O)CC=C + [H] (hydrogen atom)", "enthalpy_of_homolysis_ev": 5.787}